**Heats of reaction (computed, isolated molecules, 298.15 K, from a machine-learned potential, ±2 kJ/mol)**

reaction	reaction enthalpy (kJ/mol)	ΔG (kJ/mol)
CC(N)(C#N)CN + ClCl (chlorine) → CC(N)(C#N)C(N)Cl + Cl (hydrogen chloride)	-137	-133